Bond strengths, computed (isolated molecules, 298.15 K, some bonds left out, ±2 kJ/mol)

CC(=O)CC(O)COO:

| bond | radicals formed | bond dissociation enthalpy (kJ/mol) |
| --- | --- | --- |
| C-C | [CH3] + O=[C]CC(O)COO | 361 |
| C-C | C[C]=O + [CH2]C(O)COO | 359 |
| C-C | [CH2]C(C)=O + O[CH]COO | 346 |
| C-O | CC(=O)C[CH]COO + [OH] | 396 |
| C-O | [CH2]C(O)CC(C)=O + [O]O | 299 |
| O-O | CC(=O)CC(O)C[O] + [OH] | 184 |
| C-H | [CH2]C(=O)CC(O)COO + [H] | 405 |
| C-H | CC(=O)[CH]C(O)COO + [H] | 394 |
| C-H | CC(=O)C[C](O)COO + [H] | 395 |
| O-H | CC(=O)CC([O])COO + [H] | 441 |
| O-H | CC(=O)CC(O)CO[O] + [H] | 362 |

FC(F)C(Cl)CCc1cccs1:

| bond | radicals formed | bond dissociation enthalpy (kJ/mol) |
| --- | --- | --- |
| C-F | [F] + F[CH]C(Cl)CCc1cccs1 | 500 |
| C-C | F[CH]F + Cl[CH]CCc1cccs1 | 385 |
| C-Cl | FC(F)[CH]CCc1cccs1 + [Cl] | 354 |
| C-C | FC(F)[CH]Cl + [CH2]Cc1cccs1 | 383 |
| C-C | [CH2]C(Cl)C(F)F + [CH2]c1cccs1 | 321 |
| C-C | [CH2]CC(Cl)C(F)F + [c]1cccs1 | 458 |
| C-H | F[C](F)C(Cl)CCc1cccs1 + [H] | 422 |
| C-H | FC(F)[C](Cl)CCc1cccs1 + [H] | 410 |
| C-H | FC(F)C(Cl)[CH]Cc1cccs1 + [H] | 419 |
| C-H | FC(F)C(Cl)C[CH]c1cccs1 + [H] | 362 |
| C-H | FC(F)C(Cl)CCc1[c]ccs1 + [H] | 484 |
| C-H | FC(F)C(Cl)CCc1c[c]cs1 + [H] | 483 |
| C-H | FC(F)C(Cl)CCc1cc[c]s1 + [H] | 492 |

NNC1CCCSC1:

| bond | radicals formed | bond dissociation enthalpy (kJ/mol) |
| --- | --- | --- |
| N-N | [NH2] + [NH]C1CCCSC1 | 272 |
| C-N | [NH]N + [CH]1CCCSC1 | 281 |
| N-H | [NH]NC1CCCSC1 + [H] | 341 |
| N-H | N[N]C1CCCSC1 + [H] | 334 |
| C-H | NN[C]1CCCSC1 + [H] | 389 |
| C-H | NNC1[CH]CCSC1 + [H] | 418 |
| C-H | NNC1C[CH]CSC1 + [H] | 411 |
| C-H | NNC1CC[CH]SC1 + [H] | 391 |
| C-H | NNC1[CH]SCCC1 + [H] | 397 |

CC(C)(CC=NO)C1(CC(O)S(=O)(=O)c2nnco2)CC1:

| bond | radicals formed | bond dissociation enthalpy (kJ/mol) |
| --- | --- | --- |
| C-C | [CH3] + C[C](CC=NO)C1(CC(O)S(=O)(=O)c2nnco2)CC1 | 358 |
| C-C | C[C](C)C1(CC(O)S(=O)(=O)c2nnco2)CC1 + [CH2]C=NO | 284 |
| C-C | [CH2]C(C)(C)C1(CC(O)S(=O)(=O)c2nnco2)CC1 + [CH]=NO | 409 |
| N-O | CC(C)(CC=[N])C1(CC(O)S(=O)(=O)c2nnco2)CC1 + [OH] | 257 |
| C-C | C[C](C)CC=NO + O=S(=O)(c1nnco1)C(O)C[C]1CC1 | 381 |
| C-C | CC(C)(CC=NO)[C]1CC1 + [CH2]C(O)S(=O)(=O)c1nnco1 | 390 |
| C-C | [CH2]C1(C(C)(C)CC=NO)CC1 + O=S(=O)([CH]O)c1nnco1 | 347 |
| C-O | CC(C)(CC=NO)C1(C[CH]S(=O)(=O)c2nnco2)CC1 + [OH] | 393 |
| C-S | CC(C)(CC=NO)C1(C[CH]O)CC1 + O=[S](=O)c1nnco1 | 306 |
| C-S | CC(C)(CC=NO)C1(CC(O)[S](=O)=O)CC1 + [c]1nnco1 | 336 |
| C-H | [CH2]C(C)(CC=NO)C1(CC(O)S(=O)(=O)c2nnco2)CC1 + [H] | 430 |
| C-H | CC(C)([CH]C=NO)C1(CC(O)S(=O)(=O)c2nnco2)CC1 + [H] | 362 |
| C-H | CC(C)(C[C]=NO)C1(CC(O)S(=O)(=O)c2nnco2)CC1 + [H] | 438 |
| O-H | CC(C)(CC=N[O])C1(CC(O)S(=O)(=O)c2nnco2)CC1 + [H] | 355 |
| C-H | CC(C)(CC=NO)C1([CH]C(O)S(=O)(=O)c2nnco2)CC1 + [H] | 397 |
| C-H | CC(C)(CC=NO)C1(C[C](O)S(=O)(=O)c2nnco2)CC1 + [H] | 384 |
| O-H | CC(C)(CC=NO)C1(CC([O])S(=O)(=O)c2nnco2)CC1 + [H] | 461 |
| C-H | CC(C)(CC=NO)C1(CC(O)S(=O)(=O)c2nn[c]o2)CC1 + [H] | 513 |
| C-H | CC(C)(CC=NO)C1(CC(O)S(=O)(=O)c2nnco2)[CH]C1 + [H] | 451 |

CCOC(=O)c1cccc(CC)c1:

| bond | radicals formed | bond dissociation enthalpy (kJ/mol) |
| --- | --- | --- |
| C-C | [CH3] + [CH2]OC(=O)c1cccc(CC)c1 | 377 |
| C-O | [CH2]C + CCc1cccc(C([O])=O)c1 | 374 |
| C-O | CC[O] + CCc1cccc([C]=O)c1 | 420 |
| C-C | CCO[C]=O + CCc1c[c]ccc1 | 449 |
| C-C | CCOC(=O)c1c[c]ccc1 + [CH2]C | 429 |
| C-C | [CH2]c1cccc(C(=O)OCC)c1 + [CH3] | 326 |
| C-H | [CH2]COC(=O)c1cccc(CC)c1 + [H] | 430 |
| C-H | C[CH]OC(=O)c1cccc(CC)c1 + [H] | 408 |
| C-H | CCOC(=O)c1[c]ccc(CC)c1 + [H] | 477 |
| C-H | CCOC(=O)c1c[c]cc(CC)c1 + [H] | 472 |
| C-H | CCOC(=O)c1cc[c]c(CC)c1 + [H] | 471 |
| C-H | C[CH]c1cccc(C(=O)OCC)c1 + [H] | 368 |
| C-H | [CH2]Cc1cccc(C(=O)OCC)c1 + [H] | 426 |
| C-H | CCOC(=O)c1[c]c(CC)ccc1 + [H] | 475 |

COC(=O)CP(C)c1snc(F)c1C(C)(C)CN:

| bond | radicals formed | bond dissociation enthalpy (kJ/mol) |
| --- | --- | --- |
| C-O | [CH3] + CP(CC([O])=O)c1snc(F)c1C(C)(C)CN | 371 |
| C-O | C[O] + CP(C[C]=O)c1snc(F)c1C(C)(C)CN | 415 |
| C-C | CO[C]=O + [CH2]P(C)c1snc(F)c1C(C)(C)CN | 374 |
| C-P | [CH2]C(=O)OC + C[P]c1snc(F)c1C(C)(C)CN | 279 |
| C-P | COC(=O)C[P]c1snc(F)c1C(C)(C)CN + [CH3] | 307 |
| C-P | COC(=O)C[P]C + CC(C)(CN)c1[c]snc1F | 378 |
| C-F | COC(=O)CP(C)c1sn[c]c1C(C)(C)CN + [F] | 519 |
| C-C | COC(=O)CP(C)c1[c]c(F)ns1 + C[C](C)CN | 431 |
| C-C | COC(=O)CP(C)c1snc(F)c1[C](C)CN + [CH3] | 325 |
| C-C | COC(=O)CP(C)c1snc(F)c1[C](C)C + [CH2]N | 287 |
| C-N | [CH2]C(C)(C)c1c(F)nsc1P(C)CC(=O)OC + [NH2] | 354 |
| C-H | [CH2]OC(=O)CP(C)c1snc(F)c1C(C)(C)CN + [H] | 416 |
| C-H | COC(=O)[CH]P(C)c1snc(F)c1C(C)(C)CN + [H] | 383 |
| C-H | [CH2]P(CC(=O)OC)c1snc(F)c1C(C)(C)CN + [H] | 408 |
| C-H | [CH2]C(C)(CN)c1c(F)nsc1P(C)CC(=O)OC + [H] | 418 |
| C-H | COC(=O)CP(C)c1snc(F)c1C(C)(C)[CH]N + [H] | 388 |
| N-H | COC(=O)CP(C)c1snc(F)c1C(C)(C)C[NH] + [H] | 418 |

CN(C)c1ncco1:

| bond | radicals formed | bond dissociation enthalpy (kJ/mol) |
| --- | --- | --- |
| C-N | [CH3] + C[N]c1ncco1 | 293 |
| C-N | C[N]C + [c]1ncco1 | 451 |
| C-H | [CH2]N(C)c1ncco1 + [H] | 391 |
| C-H | CN(C)c1n[c]co1 + [H] | 496 |
| C-H | CN(C)c1nc[c]o1 + [H] | 509 |

C=CC(OC=N)c1cccs1:

| bond | radicals formed | bond dissociation enthalpy (kJ/mol) |
| --- | --- | --- |
| C-C | [CH]=C + N=CO[CH]c1cccs1 | 376 |
| C-O | C=C[CH]c1cccs1 + N=C[O] | 247 |
| C-O | C=CC([O])c1cccs1 + [CH]=N | 417 |
| C-C | C=C[CH]OC=N + [c]1cccs1 | 382 |
| C-H | [CH]=CC(OC=N)c1cccs1 + [H] | 469 |
| C-H | C=[C]C(OC=N)c1cccs1 + [H] | 461 |
| C-H | C=C[C](OC=N)c1cccs1 + [H] | 326 |
| C-H | C=CC(O[C]=N)c1cccs1 + [H] | 422 |
| N-H | C=CC(OC=[N])c1cccs1 + [H] | 414 |
| C-H | C=CC(OC=N)c1[c]ccs1 + [H] | 485 |
| C-H | C=CC(OC=N)c1c[c]cs1 + [H] | 483 |
| C-H | C=CC(OC=N)c1cc[c]s1 + [H] | 491 |